# Isomers of C8H16N4, computed (gas phase, 298.15 K, machine-learned potential, ±0.01 eV)

| isomer | relative enthalpy (eV) |
| --- | --- |
| CC[C@@H]1CN[C@@H](NN)C[C@@H]1C#N | 0.000 |
| CC[C@@H]1CN[C@@H](NN)C[C@H]1C#N | 0.000 |
| CC[C@@H]1CN[C@H](NN)C[C@H]1C#N | 0.004 |
| CC[C@@H]1CN[C@H](NN)C[C@@H]1C#N | 0.052 |